Reaction enthalpies from bond strengths, computed (gas phase, 298.15 K, bond dissociation enthalpies in kJ/mol, from a machine-learned potential, ±2 kJ/mol):

CC(=O)OC(=O)CCC(=O)O + F → CC(=O)F + O=C(O)CCC(=O)O: ΔH -19 kJ/mol
  broken: C-O in CC(=O)OC(=O)CCC(=O)O 383, F-H in F 570
  formed: C-F in CC(=O)F 509, O-H in O=C(O)CCC(=O)O 463

CC(=O)OC(=O)CF + Cl → CC(=O)OC(=O)CCl + F: ΔH -22 kJ/mol
  broken: C-F in CC(=O)OC(=O)CF 436, Cl-H in Cl 431
  formed: C-Cl in CC(=O)OC(=O)CCl 319, F-H in F 570

CC(=O)OCC(=O)C(C)=O + Br → CC(=O)Br + CC(=O)OCC=O: ΔH 10 kJ/mol
  broken: C-C in CC(=O)OCC(=O)C(C)=O 310, Br-H in Br 365
  formed: C-Br in CC(=O)Br 290, C-H in CC(=O)OCC=O 375

CC(=O)OCC(=O)CCl + O → CC(=O)OCC(=O)CO + Cl: ΔH 9 kJ/mol
  broken: C-Cl in CC(=O)OCC(=O)CCl 319, O-H in O 496
  formed: C-O in CC(=O)OCC(=O)CO 375, Cl-H in Cl 431